Calculated conformers of COc1cccc(/C=C\CS(C)(=O)=O)c1 (gas phase, atoms numbered as in the SMILES, hydrogens last, ±0.1 kcal/mol):

| conformer | shape | ΔE (kcal/mol) |
| --- | --- | --- |
| 1 | C1-O2-C3-C4 180°; C6-C7-C8-C9 -137°; C8-C9-C10-S11 -108°; C9-C10-S11-C12 -57° | 0.00 |
| 2 | C1-O2-C3-C4 -178°; C6-C7-C8-C9 -133°; C8-C9-C10-S11 -113°; C9-C10-S11-C12 -173° | 0.23 |
| 3 | C1-O2-C3-C4 -1°; C6-C7-C8-C9 129°; C8-C9-C10-S11 -109°; C9-C10-S11-C12 66° | 1.19 |
| 4 | C1-O2-C3-C4 0°; C6-C7-C8-C9 -52°; C8-C9-C10-S11 -108°; C9-C10-S11-C12 66° | 1.20 |
| 5 | C1-O2-C3-C4 -179°; C6-C7-C8-C9 -130°; C8-C9-C10-S11 109°; C9-C10-S11-C12 -66° | 1.22 |